Relaxed molecules, calculated positions (Å). Atoms in the order of the SMILES, hydrogens last

NCBCc1cccs1

atom  x (Å)  y (Å)  z (Å)
N1    -0.59  -1.52  -2.02
C2    -1.53  -0.49  -1.56
B3    -1.59  -0.27  -0.01
C4    -0.70  -1.07  1.01
C5    0.46   -0.11  1.00
C6    0.49   1.19   1.45
C7    1.73   1.84   1.22
C8    2.63   1.03   0.58
S9    1.97   -0.53  0.28
H10   0.36   -1.22  -1.83
H11   -0.65  -1.64  -3.02
H12   -2.55  -0.82  -1.81
H13   -1.43  0.48   -2.06
H14   -2.32  0.58   0.40
H15   -0.40  -2.04  0.64
H16   -1.11  -1.16  2.01
H17   -0.36  1.65   1.93
H18   1.94   2.85   1.50
H19   3.64   1.25   0.30

C=C[C@@H](OC/C=C/CO)C1CCC1

atom  x (Å)  y (Å)  z (Å)
C1    3.34   -1.45  -0.51
C2    2.06   -1.42  -0.17
C3    1.41   -0.28  0.56
O4    0.34   0.26   -0.20
C5    0.77   1.01   -1.31
C6    -0.40  1.50   -2.09
C7    -1.68  1.27   -1.78
C8    -2.81  1.76   -2.62
O9    -3.62  0.70   -3.11
C10   0.84   -0.73  1.89
C11   0.04   0.28   2.74
C12   -0.91  -0.87  3.13
C13   -0.40  -1.66  1.90
H14   4.00   -0.62  -0.28
H15   3.78   -2.30  -1.02
H16   1.40   -2.25  -0.42
H17   2.16   0.51   0.74
H18   1.42   0.40   -1.95
H19   1.37   1.86   -0.97
H20   -0.16  2.08   -2.97
H21   -1.93  0.68   -0.91
H22   -3.49  2.38   -2.03
H23   -2.43  2.38   -3.44
H24   -3.03  0.07   -3.53
H25   1.65   -1.17  2.48
H26   0.57   0.80   3.54
H27   -0.46  1.00   2.09
H28   -1.98  -0.65  3.17
H29   -0.61  -1.35  4.06
H30   -1.01  -1.47  1.02
H31   -0.23  -2.73  2.01

C3 [C@@H]: H17, O4, C10 clockwise seen from C2
C6=C7 E: C5 and C8 on opposite sides